# Enthalpies of isomers (computed, isolated molecules, 298.15 K)

## C8H16OS (±0.8 kJ/mol)

isomer: ΔH relative to the lowest isomer listed (kJ/mol)
OCC[C@H]1CC[C@H](S)CC1: 0
OCC[C@H]1CC[C@@H](S)CC1: 5

## C14H13FN4O2S (±4 kJ/mol)

CS[C@@H]1c2c(ncn2/C=C(\O)C#Cc2conn2)CC[C@@H]1F: 0
Fc1csc(Oc2nnon2)c1C#C/C=N/C1CCCCC1: 167